Computed geometry and vibrations (isolated molecules, Å, at the energy minimum)

**O=[N+]([O-])c1ccc([C@@H]2N[C@H]2S)cc1, C8H8N2O2S**

21
O=[N+]([O-])c1ccc([C@@H]2N[C@H]2S)cc1
C 1.1513 -0.6969 -1.2683
N 2.1063 -1.6661 -0.7153
H -1.0196 0.6985 -2.0013
O -3.0810 0.8153 3.2484
C 0.0388 -0.5433 0.9714
H 4.7376 -0.3205 -1.8282
S 3.5821 0.0718 -2.3789
O -3.9761 1.8097 1.5453
C -2.0158 0.6449 1.2117
C 2.5557 -0.3024 -0.9760
H -1.0158 -0.3079 2.8411
C -1.0123 0.4818 -0.9415
C -2.0483 0.9416 -0.1416
N -3.1075 1.1260 2.0668
H 2.4343 -2.2751 -1.4567
C 0.0375 -0.2553 -0.3933
H 0.8441 -1.1351 1.3822
H 0.9068 -0.7891 -2.3200
H 2.7425 0.2822 -0.0859
C -0.9917 -0.0938 1.7844
H -2.8689 1.5138 -0.5443

Harmonic vibrations (cm^-1): 35, 52, 58, 116, 155, 217, 250, 257, 336, 345, 394, 419, 481, 519, 532, 635, 661, 699, 743, 776, 797, 849, 856, 871, 882, 913, 939, 987, 1005, 1034, 1055, 1105, 1121, 1132, 1136, 1187, 1200, 1233, 1270, 1316, 1327, 1346, 1386, 1425, 1466, 1538, 1585, 1653, 1655, 2693, 3148, 3170, 3186, 3205, 3234, 3235, 3514
Zero-point energy: 96.3 kcal/mol
Entropy at 298.15 K (vibrations below 60 cm^-1 counted as 60): 451.6 J/(mol K)
Rotational constants (GHz): 2.474, 0.272, 0.257

**O=C(O)C[C@@H]1C=CCC[C@@H]1B(O)O, C8H13BO4**

26
O=C(O)C[C@@H]1C=CCC[C@@H]1B(O)O
C 0.9168 -0.3933 0.5695
H 1.2143 -0.7999 1.5417
B 2.0702 -0.7959 -0.4429
H -2.5263 -0.8666 1.0595
H -0.3249 2.5550 1.9028
H -1.8141 -1.7058 -1.2587
C -1.3969 0.7182 1.8242
H -0.4007 -2.0700 0.5992
C -0.1105 1.4845 1.9017
H -0.1198 -1.6655 -1.7721
H 1.4314 0.2076 -2.0086
C -0.4639 -1.0259 0.2778
C -0.8872 -1.1369 -1.2091
O -0.2465 0.8816 -2.3664
C 0.8214 1.1310 0.7506
H 3.7010 -1.8011 -0.6688
H -2.4334 1.4177 -2.3271
H -2.2357 1.0839 2.4045
O 3.0448 -1.6387 0.0133
C -1.1122 0.1836 -1.8829
O 2.1728 -0.3463 -1.7212
C -1.5564 -0.3814 1.0856
H 0.3793 1.2719 2.8572
H 0.4614 1.6019 -0.1647
H 1.8147 1.5416 0.9400
O -2.3994 0.5488 -1.9052

Harmonic vibrations (cm^-1): 45, 66, 103, 115, 146, 160, 181, 239, 284, 307, 330, 445, 458, 478, 522, 575, 585, 601, 651, 682, 712, 726, 763, 816, 820, 832, 893, 907, 932, 970, 990, 998, 1040, 1048, 1072, 1077, 1111, 1141, 1180, 1181, 1209, 1229, 1256, 1280, 1285, 1338, 1355, 1359, 1380, 1386, 1405, 1420, 1434, 1444, 1482, 1495, 1505, 1705, 1780, 3012, 3017, 3025, 3047, 3063, 3072, 3098, 3129, 3141, 3166, 3650, 3758, 3844
Zero-point energy: 135.7 kcal/mol
Entropy at 298.15 K (vibrations below 60 cm^-1 counted as 60): 458.1 J/(mol K)
Rotational constants (GHz): 0.964, 0.746, 0.541

**O=C(O)C[C@@H]1C=CCC[C@H]1B(O)O, C8H13BO4**

26
O=C(O)C[C@@H]1C=CCC[C@H]1B(O)O
H -0.6602 -1.4916 -0.4029
H 1.1848 -0.4020 -1.6557
C 0.0107 -0.8066 0.1214
H 2.7674 -0.3208 0.9423
C 2.3459 0.1646 0.0558
H -1.5991 1.9976 -1.1960
O -3.0099 0.2234 -2.6595
C 0.3843 1.6536 0.4850
C 1.7072 1.4607 0.4606
H -0.0022 2.6306 0.7560
B 0.2321 -1.4133 1.5674
H 2.3624 2.2773 0.7405
O -3.1992 -0.4379 -0.5292
H -3.8393 -0.2697 -2.6967
H 0.5320 0.2741 2.4884
C -1.3220 0.9402 -1.1707
H -0.6654 0.7803 -2.0259
C 1.3499 -0.7611 -0.6365
H 1.7635 -1.7661 -0.7200
H 0.3994 -3.0347 2.6077
C -2.5913 0.1597 -1.3776
O 0.2243 -2.7689 1.7021
H 3.1925 0.3709 -0.6016
C -0.6289 0.5929 0.1461
H -1.4083 0.6108 0.9135
O 0.4695 -0.6639 2.6857

Harmonic vibrations (cm^-1): 34, 47, 58, 77, 142, 150, 181, 242, 279, 299, 340, 410, 451, 490, 522, 542, 573, 579, 627, 636, 664, 690, 721, 749, 803, 858, 887, 898, 938, 949, 995, 1004, 1028, 1053, 1071, 1077, 1088, 1118, 1156, 1160, 1182, 1216, 1260, 1264, 1288, 1313, 1346, 1354, 1379, 1386, 1399, 1421, 1432, 1445, 1463, 1485, 1504, 1695, 1816, 3016, 3028, 3030, 3044, 3051, 3067, 3087, 3101, 3140, 3165, 3768, 3822, 3850
Zero-point energy: 135.0 kcal/mol
Entropy at 298.15 K (vibrations below 60 cm^-1 counted as 60): 471.0 J/(mol K)
Rotational constants (GHz): 1.117, 0.560, 0.459